## Calculated conformers (gas phase, atoms numbered as in the SMILES, hydrogens last, ±0.4 kJ/mol)

### NC(=S)NCCO

conformer	shape	energy above the lowest (kJ/mol)
1	H8-N1-C2-S3 -8°; N1-C2-N4-C5 18°; C2-N4-C5-C6 -96°; N4-C5-C6-O7 72°; C5-C6-O7-H15 -165°; hydrogen bond N1-H···O7 2.00 Å	0.0
2	H8-N1-C2-S3 -153°; N1-C2-N4-C5 17°; C2-N4-C5-C6 -98°; N4-C5-C6-O7 59°; C5-C6-O7-H15 -82°; hydrogen bond N1-H···O7 2.15 Å	0.0
3	H8-N1-C2-S3 -10°; N1-C2-N4-C5 -173°; C2-N4-C5-C6 88°; N4-C5-C6-O7 62°; C5-C6-O7-H15 -173°	3.1
4	H8-N1-C2-S3 155°; N1-C2-N4-C5 -172°; C2-N4-C5-C6 -173°; N4-C5-C6-O7 -54°; C5-C6-O7-H15 -71°	3.2
5	H8-N1-C2-S3 155°; N1-C2-N4-C5 -171°; C2-N4-C5-C6 -166°; N4-C5-C6-O7 -56°; C5-C6-O7-H15 178°	3.3

### NC(=S)NCCl

conformer	shape	energy above the lowest (kJ/mol)
1	H7-N1-C2-S3 -7°; N1-C2-N4-C5 4°; C2-N4-C5-Cl6 -76°	0.0
2	H7-N1-C2-S3 156°; N1-C2-N4-C5 -173°; C2-N4-C5-Cl6 -176°	11.7
3	H7-N1-C2-S3 157°; N1-C2-N4-C5 -15°; C2-N4-C5-Cl6 -176°	24.1

### NC(=S)NCF

conformer	shape	energy above the lowest (kJ/mol)
1	H7-N1-C2-S3 -151°; N1-C2-N4-C5 8°; C2-N4-C5-F6 -75°	0.0
2	H7-N1-C2-S3 9°; N1-C2-N4-C5 171°; C2-N4-C5-F6 -92°	6.4

### NC(=S)NCO

conformer	shape	energy above the lowest (kJ/mol)
1	H7-N1-C2-S3 -9°; N1-C2-N4-C5 174°; C2-N4-C5-O6 -69°; N4-C5-O6-H12 70°	0.0
2	H7-N1-C2-S3 -7°; N1-C2-N4-C5 15°; C2-N4-C5-O6 -72°; N4-C5-O6-H12 -58°; hydrogen bond N1-H···O6 2.17 Å	5.6
3	H7-N1-C2-S3 -150°; N1-C2-N4-C5 11°; C2-N4-C5-O6 -73°; N4-C5-O6-H12 177°; hydrogen bond N1-H···O6 2.20 Å	15.4
4	H7-N1-C2-S3 -153°; N1-C2-N4-C5 176°; C2-N4-C5-O6 175°; N4-C5-O6-H12 163°	24.9

### NC(=S)NOc1ccccc1

conformer	shape	energy above the lowest (kJ/mol)
1	H12-N1-C2-S3 171°; N1-C2-N4-O5 24°; C2-N4-O5-C6 -116°; N4-O5-C6-C7 8°	0.0
2	H12-N1-C2-S3 -2°; N1-C2-N4-O5 21°; C2-N4-O5-C6 81°; N4-O5-C6-C7 -7°	3.1
3	H12-N1-C2-S3 11°; N1-C2-N4-O5 -164°; C2-N4-O5-C6 -102°; N4-O5-C6-C7 2°	26.9

### NC(=S)N[SiH3]

conformer	shape	energy above the lowest (kJ/mol)
1	H6-N1-C2-S3 9°; N1-C2-N4-Si5 -179°	0.0
2	H6-N1-C2-S3 -155°; N1-C2-N4-Si5 16°	11.1